Bond strengths (computed, isolated molecules, 298.15 K, some bonds left out, machine-learned potential, ±0.5 kcal/mol):

Sc1ccc(S)s1

{"bond": "S-H", "radicals_formed": "[S]c1ccc(S)s1 + [H]", "bond_dissociation_enthalpy_kcal_per_mol": 73.4}
{"bond": "C-S", "radicals_formed": "[SH] + Sc1cc[c]s1", "bond_dissociation_enthalpy_kcal_per_mol": 91.0}
{"bond": "C-H", "radicals_formed": "Sc1[c]cc(S)s1 + [H]", "bond_dissociation_enthalpy_kcal_per_mol": 116.1}

C#Cc1cc(N)n[nH]1

{"bond": "N-H", "radicals_formed": "C#Cc1cc([NH])n[nH]1 + [H]", "bond_dissociation_enthalpy_kcal_per_mol": 91.1}
{"bond": "N-H", "radicals_formed": "C#CC1=CC(N)=N[N]1 + [H]", "bond_dissociation_enthalpy_kcal_per_mol": 92.2}
{"bond": "C-N", "radicals_formed": "C#Cc1c[c]n[nH]1 + [NH2]", "bond_dissociation_enthalpy_kcal_per_mol": 109.4}
{"bond": "C-H", "radicals_formed": "C#Cc1[c]c(N)n[nH]1 + [H]", "bond_dissociation_enthalpy_kcal_per_mol": 121.4}
{"bond": "C-H", "radicals_formed": "[C]#Cc1cc(N)n[nH]1 + [H]", "bond_dissociation_enthalpy_kcal_per_mol": 126.9}
{"bond": "C-C", "radicals_formed": "[C]#C + Nc1c[c][nH]n1", "bond_dissociation_enthalpy_kcal_per_mol": 146.0}

C#Cc1cc(O)n[nH]1

{"bond": "O-H", "radicals_formed": "C#Cc1cc([O])n[nH]1 + [H]", "bond_dissociation_enthalpy_kcal_per_mol": 88.4}
{"bond": "N-H", "radicals_formed": "C#CC1=CC(O)=N[N]1 + [H]", "bond_dissociation_enthalpy_kcal_per_mol": 97.5}
{"bond": "C-O", "radicals_formed": "C#Cc1c[c]n[nH]1 + [OH]", "bond_dissociation_enthalpy_kcal_per_mol": 117.5}
{"bond": "C-H", "radicals_formed": "C#Cc1[c]c(O)n[nH]1 + [H]", "bond_dissociation_enthalpy_kcal_per_mol": 122.6}
{"bond": "C-H", "radicals_formed": "[C]#Cc1cc(O)n[nH]1 + [H]", "bond_dissociation_enthalpy_kcal_per_mol": 128.6}
{"bond": "C-C", "radicals_formed": "[C]#C + Oc1c[c][nH]n1", "bond_dissociation_enthalpy_kcal_per_mol": 145.9}

C#Cc1cc(S)n[nH]1

{"bond": "S-H", "radicals_formed": "C#Cc1cc([S])n[nH]1 + [H]", "bond_dissociation_enthalpy_kcal_per_mol": 81.1}
{"bond": "C-S", "radicals_formed": "C#Cc1c[c]n[nH]1 + [SH]", "bond_dissociation_enthalpy_kcal_per_mol": 92.1}
{"bond": "N-H", "radicals_formed": "C#CC1=CC(S)=N[N]1 + [H]", "bond_dissociation_enthalpy_kcal_per_mol": 97.2}
{"bond": "C-H", "radicals_formed": "C#Cc1[c]c(S)n[nH]1 + [H]", "bond_dissociation_enthalpy_kcal_per_mol": 121.9}
{"bond": "C-C", "radicals_formed": "[C]#C + Sc1c[c][nH]n1", "bond_dissociation_enthalpy_kcal_per_mol": 146.0}

C=Cc1cc(O)[nH]n1

{"bond": "O-H", "radicals_formed": "C=Cc1cc([O])[nH]n1 + [H]", "bond_dissociation_enthalpy_kcal_per_mol": 76.4}
{"bond": "N-H", "radicals_formed": "C=CC1=N[N]C(O)=C1 + [H]", "bond_dissociation_enthalpy_kcal_per_mol": 91.3}
{"bond": "C-H", "radicals_formed": "C=[C]c1cc(O)[nH]n1 + [H]", "bond_dissociation_enthalpy_kcal_per_mol": 107.6}
{"bond": "C-H", "radicals_formed": "[CH]=Cc1cc(O)[nH]n1 + [H]", "bond_dissociation_enthalpy_kcal_per_mol": 111.4}
{"bond": "C-O", "radicals_formed": "C=Cc1c[c][nH]n1 + [OH]", "bond_dissociation_enthalpy_kcal_per_mol": 115.8}
{"bond": "C-H", "radicals_formed": "C=Cc1[c]c(O)[nH]n1 + [H]", "bond_dissociation_enthalpy_kcal_per_mol": 120.7}
{"bond": "C-C", "radicals_formed": "[CH]=C + Oc1c[c]n[nH]1", "bond_dissociation_enthalpy_kcal_per_mol": 121.8}